Isomers of C8H14NPS, calculated (isolated molecules, 298.15 K, from a machine-learned potential, ±0.5 kcal/mol)

| isomer | ΔH relative to the lowest isomer listed (kcal/mol) |
| --- | --- |
| CC(C)C[P@@](C)c1cscn1 | 0.0 |
| CCn1ccc(P(C)C)c1S | 4.0 |
| CP(C)[C@@H](N)Cc1cccs1 | 4.7 |
| CN(C)c1ccc(P(C)C)s1 | 11.5 |
| C#CN[C@@]1(P(C)C)CCCS1 | 45.5 |